Calculated tautomeric equilibria (isolated molecules, 298.15 K, machine-learned potential, ±2 kJ/mol):

| tautomer A | tautomer B | ΔH (A to B) (kJ/mol) | ΔG (A to B) (kJ/mol) |
| --- | --- | --- | --- |
| C=C(O)NCC(C)S(C)(=O)=O | CC(=O)NCC(C)S(C)(=O)=O | -108 | -117 |
| CC(O)=NCC(C)S(C)(=O)=O | CC(=O)NCC(C)S(C)(=O)=O | -53 | -60 |